# Conformers (calculated, isolated molecules, atoms numbered as in the SMILES, hydrogens last, machine-learned potential, ±0.4 kJ/mol)

## COC(=O)c1cc(Cl)ccn1

| conformer | shape | relative energy (kJ/mol) |
| --- | --- | --- |
| 1 | C1-O2-C3-O4 0°; O2-C3-C5-C6 180° | 0.00 |
| 2 | C1-O2-C3-O4 0°; O2-C3-C5-C6 -1° | 5.29 |
| 3 | C1-O2-C3-O4 166°; O2-C3-C5-C6 146° | 31.75 |

## NC[C@@H](Cl)c1ccco1

| conformer | shape | relative energy (kJ/mol) |
| --- | --- | --- |
| 1 | H10-N1-C2-C3 -58°; N1-C2-C3-Cl4 -62°; C2-C3-C5-C6 -113° | 0.00 |
| 2 | H10-N1-C2-C3 -60°; N1-C2-C3-Cl4 178°; C2-C3-C5-C6 132° | 0.07 |
| 3 | H10-N1-C2-C3 -58°; N1-C2-C3-Cl4 60°; C2-C3-C5-C6 129° | 0.52 |
| 4 | H10-N1-C2-C3 -58°; N1-C2-C3-Cl4 62°; C2-C3-C5-C6 -109° | 2.31 |
| 5 | H10-N1-C2-C3 63°; N1-C2-C3-Cl4 -63°; C2-C3-C5-C6 -24° | 3.29 |

## CC(=O)C1CCN(C)CC1

| conformer | shape | relative energy (kJ/mol) |
| --- | --- | --- |
| 1 | C1-C2-C4-C5 -57°; C2 on C4 equatorial; C8 on N7 equatorial | 0.00 |
| 2 | C1-C2-C4-C5 78°; C2 on C4 equatorial; C8 on N7 equatorial | 2.36 |
| 3 | C1-C2-C4-C5 170° | 24.12 |
| 4 | C1-C2-C4-C5 81° | 29.48 |

## CC(C)[C@H]1C=C[C@@H](P(C)C)C=C1

| conformer | shape | relative energy (kJ/mol) |
| --- | --- | --- |
| 1 | C1-C2-C4-C5 -66°; C6-C7-P8-C9 -55° | 0.00 |
| 2 | C1-C2-C4-C5 -62°; C6-C7-P8-C9 -55° | 0.14 |
| 3 | C1-C2-C4-C5 170°; C6-C7-P8-C9 -168° | 0.78 |
| 4 | C1-C2-C4-C5 57°; C6-C7-P8-C9 -169° | 1.62 |

## CC(C)[C@H]1C=C[C@H](P(C)C)C=C1

| conformer | shape | relative energy (kJ/mol) |
| --- | --- | --- |
| 1 | C1-C2-C4-C5 169°; C6-C7-P8-C9 -53° | 0.00 |
| 2 | C1-C2-C4-C5 -58°; C6-C7-P8-C9 -53° | 0.01 |
| 3 | C1-C2-C4-C5 169°; C6-C7-P8-C9 69° | 4.77 |
| 4 | C1-C2-C4-C5 55°; C6-C7-P8-C9 -74° | 5.86 |
| 5 | C1-C2-C4-C5 56°; C6-C7-P8-C9 69° | 10.32 |

## C#Cc1cccc(OCC(C)C)c1

| conformer | shape | relative energy (kJ/mol) |
| --- | --- | --- |
| 1 | C6-C7-O8-C9 -180°; C7-O8-C9-C10 179°; O8-C9-C10-C11 175° | 0.00 |
| 2 | C6-C7-O8-C9 0°; C7-O8-C9-C10 179°; O8-C9-C10-C11 176° | 1.05 |
| 3 | C6-C7-O8-C9 180°; C7-O8-C9-C10 -180°; O8-C9-C10-C11 -62° | 1.33 |
| 4 | C6-C7-O8-C9 -1°; C7-O8-C9-C10 -180°; O8-C9-C10-C11 -62° | 2.35 |